**Enthalpies of isomers, computed (isolated molecules, 298.15 K)**

**C11H16N2OS (±0.2 kcal/mol)**

isomer,enthalpy above the lowest of these (kcal/mol)
C[C@H](c1ccn(/C=N\O)c1)[C@@H]1CCCS1,0.8
C[C@H](c1ccn(/C=N\O)c1)[C@H]1CCCS1,0.4
C[C@H](c1ccn(/C=N/O)c1)[C@@H]1CCCS1,0.4
C[C@H](c1ccn(/C=N/O)c1)[C@H]1CCCS1,0.0

**C4H6N2O2 (±0.18 kcal/mol)**

isomer,enthalpy above the lowest of these (kcal/mol)
N/C=C\C=C/[N+](=O)[O-],3.4
N/C=C/C=C\[N+](=O)[O-],1.2
N/C=C\C=C\[N+](=O)[O-],1.0
N/C=C/C=C/[N+](=O)[O-],0.0

**C7H12F3NO3 (±0.6 kcal/mol)**

isomer,enthalpy above the lowest of these (kcal/mol)
ON[C@H]1CCC[C@@H](OC(F)(F)F)CO1,49.1
COC(CNC(C)=O)(OC)C(F)(F)F,14.7
C[C@H](COC(F)(F)F)OC(=O)CCN,0.0